Reaction enthalpies from bond strengths (calculated, isolated molecules, 298.15 K, bond dissociation enthalpies in kJ/mol, ±2 kJ/mol):

CC(=O)Nc1cccc(C(=O)CC(N)=O)c1 + hydrogen fluoride (F) → NC(=O)CF + CC(=O)Nc1cccc(C=O)c1
Broken: C-C in CC(=O)Nc1cccc(C(=O)CC(N)=O)c1 344.0, F-H in hydrogen fluoride (F) 570.3
Formed: C-F in NC(=O)CF 455.2, C-H in CC(=O)Nc1cccc(C=O)c1 382.1
ΔH = 914.3 - 837.3 = 77.0 kJ/mol

NC(=O)c1ccc(Cl)nn1 + hydrogen peroxide (OO) → NC(=O)O + Oc1ccc(Cl)nn1
Broken: C-C in NC(=O)c1ccc(Cl)nn1 426.4, O-O in hydrogen peroxide (OO) 209.5
Formed: C-O in NC(=O)O 457.1, C-O in Oc1ccc(Cl)nn1 485.5
ΔH = 635.9 - 942.6 = -306.7 kJ/mol

CC(=O)CCC(=O)OC(C)CCO + methane (C) → COC(C)CCO + CC(=O)CCC=O
Broken: O-C in CC(=O)CCC(=O)OC(C)CCO 433.6, C-H in methane (C) 438.0
Formed: O-C in COC(C)CCO 352.3, C-H in CC(=O)CCC=O 377.7
ΔH = 871.6 - 730.0 = 141.6 kJ/mol